Calculated positions (Å), relaxed molecules. Atoms in the order of the SMILES, hydrogens last

## O=C(O)[C@H](Cc1ccc(Cl)cc1)C(F)F

Bonds of each atom but hydrogen, with their lengths:
O1: C2 1.205
C2: O1 1.205, O3 1.337, C4 1.511
O3: C2 1.337, H16 0.967
C4: C2 1.511, C5 1.536, C13 1.514, H17 1.090
C5: C4 1.536, C6 1.504, H18 1.089, H19 1.090
C6: C5 1.504, C7 1.393, C12 1.395
C7: C6 1.393, C8 1.390, H20 1.082
C8: C7 1.390, C9 1.388, H21 1.080
C9: C8 1.388, Cl10 1.731, C11 1.389
Cl10: C9 1.731
C11: C9 1.389, C12 1.389, H22 1.080
C12: C6 1.395, C11 1.389, H23 1.083
C13: C4 1.514, F14 1.357, F15 1.358, H24 1.088
F14: C13 1.357
F15: C13 1.358

Double bond: O1=C2
Aromatic bonds: C6:C7, C6:C12, C7:C8, C8:C9, C9:C11, C11:C12

Positions:
O1 -2.624 0.253 -0.763
C2 -1.593 0.843 -0.963
O3 -1.019 0.948 -2.166
C4 -0.802 1.532 0.125
C5 -0.371 0.501 1.179
C6 0.505 -0.569 0.587
C7 -0.033 -1.785 0.171
C8 0.767 -2.758 -0.416
C9 2.121 -2.507 -0.587
Cl10 3.128 -3.712 -1.315
C11 2.684 -1.304 -0.179
C12 1.870 -0.343 0.406
C13 -1.687 2.591 0.748
F14 -1.006 3.239 1.726
F15 -2.020 3.516 -0.189
H16 -1.584 0.470 -2.788
H17 0.066 2.028 -0.309
H18 0.158 1.028 1.972
H19 -1.266 0.053 1.611
H20 -1.090 -1.973 0.303
H21 0.351 -3.702 -0.735
H22 3.741 -1.130 -0.315
H23 2.306 0.594 0.729
H24 -2.604 2.186 1.171

## CC[C@H](C=O)/C=C/C(=O)O

Bonds of each atom but hydrogen, with their lengths:
C1: C2 1.522, H11 1.091, H12 1.089, H13 1.090
C2: C1 1.522, C3 1.524, H14 1.090, H15 1.091
C3: C2 1.524, C4 1.521, C6 1.498, H16 1.097
C4: C3 1.521, O5 1.204, H17 1.105
O5: C4 1.204
C6: C3 1.498, C7 1.335, H18 1.086
C7: C6 1.335, C8 1.477, H19 1.081
C8: C7 1.477, O9 1.205, O10 1.349
O9: C8 1.205
O10: C8 1.349, H20 0.966

Double bonds: C4=O5, C6=C7, C8=O9

Positions:
C1 -1.671 0.656 -1.657
C2 -0.174 0.915 -1.744
C3 0.493 0.905 -0.374
C4 1.955 1.318 -0.447
O5 2.534 1.587 -1.468
C6 0.423 -0.436 0.290
C7 -0.004 -0.646 1.537
C8 -0.012 -2.011 2.100
O9 0.345 -3.013 1.534
O10 -0.481 -2.015 3.365
H11 -2.161 1.410 -1.040
H12 -2.127 0.685 -2.645
H13 -1.883 -0.319 -1.219
H14 0.021 1.879 -2.214
H15 0.308 0.167 -2.375
H16 0.013 1.637 0.287
H17 2.473 1.357 0.528
H18 0.763 -1.292 -0.285
H19 -0.363 0.155 2.168
H20 -0.455 -2.934 3.660

## NC(=O)CC(=O)[C@H](O)C1CC1

Bonds of each atom but hydrogen, with their lengths:
N1: C2 1.348, H12 1.004, H13 1.001
C2: N1 1.348, O3 1.224, C4 1.515
O3: C2 1.224
C4: C2 1.515, C5 1.524, H14 1.090, H15 1.086
C5: C4 1.524, O6 1.209, C7 1.527
O6: C5 1.209
C7: C5 1.527, O8 1.403, C9 1.512, H16 1.096
O8: C7 1.403, H17 0.972
C9: C7 1.512, C10 1.503, C11 1.497, H18 1.082
C10: C9 1.503, C11 1.505, H19 1.079, H20 1.079
C11: C9 1.497, C10 1.505, H21 1.078, H22 1.080

Double bonds: C2=O3, C5=O6

Positions:
N1 0.945 0.372 -3.667
C2 0.962 0.544 -2.330
O3 1.432 1.548 -1.811
C4 0.355 -0.575 -1.509
C5 -0.810 -0.009 -0.706
O6 -1.947 -0.124 -1.101
C7 -0.499 0.703 0.608
O8 0.872 0.929 0.804
C9 -1.025 -0.164 1.729
C10 -0.167 -1.262 2.291
C11 -0.451 -0.028 3.105
H12 1.275 1.123 -4.246
H13 0.472 -0.403 -4.088
H14 1.125 -0.942 -0.831
H15 -0.023 -1.379 -2.134
H16 -1.062 1.643 0.587
H17 1.216 1.373 0.011
H18 -2.086 -0.361 1.649
H19 -0.651 -2.185 2.570
H20 0.835 -1.356 1.901
H21 0.363 0.668 3.226
H22 -1.130 -0.112 3.940